# Vibrations (computed, isolated molecules, harmonic)

## CS[C@H](O)/C=C/C(=O)[N+](=O)[O-], C5H7NO4S

Vibrational wavenumbers, cm⁻¹: 14, 26, 68, 86, 122, 140, 150, 229, 252, 276, 328, 361, 403, 436, 478, 527, 632, 685, 736, 785, 803, 876, 890, 953, 981, 995, 1019, 1081, 1148, 1210, 1272, 1317, 1322, 1358, 1360, 1409, 1475, 1491, 1625, 1677, 1854, 3024, 3057, 3154, 3156, 3187, 3265, 3826
Zero-point energy: 332.1 kJ/mol
Entropy at 298.15 K (vibrations below 60 cm^-1 counted as 60): 465.1 J/(mol K)
Rotational constants (GHz): 2.017, 0.422, 0.407

## CS[C@H](O)/C=C\C=O, C5H8O2S

Vibrational wavenumbers, cm⁻¹: 45, 81, 109, 144, 184, 238, 277, 298, 388, 440, 607, 640, 717, 740, 798, 867, 891, 973, 980, 997, 1013, 1031, 1135, 1225, 1267, 1348, 1354, 1428, 1453, 1474, 1493, 1500, 1654, 1742, 2980, 3051, 3072, 3143, 3157, 3160, 3180, 3576
Zero-point energy: 328.1 kJ/mol
Entropy at 298.15 K (vibrations below 60 cm^-1 counted as 60): 399.1 J/(mol K)
Rotational constants (GHz): 3.103, 1.083, 1.013

## C[Si](C)(C)C(=O)/C=C/[C@H](O)CF, C8H15FO2Si

Vibrational wavenumbers, cm⁻¹: 28, 30, 65, 77, 115, 127, 136, 140, 146, 157, 171, 192, 207, 214, 237, 278, 355, 362, 390, 450, 491, 567, 607, 649, 682, 702, 704, 714, 766, 778, 852, 868, 871, 874, 908, 997, 1014, 1056, 1120, 1165, 1208, 1223, 1272, 1284, 1291, 1292, 1299, 1318, 1353, 1414, 1442, 1453, 1455, 1460, 1466, 1469, 1475, 1503, 1647, 1696, 2989, 3029, 3030, 3036, 3065, 3109, 3110, 3117, 3120, 3120, 3129, 3131, 3166, 3187, 3833
Zero-point energy: 570.9 kJ/mol
Entropy at 298.15 K (vibrations below 60 cm^-1 counted as 60): 541.2 J/(mol K)
Rotational constants (GHz): 1.443, 0.348, 0.316

## C[Si](C)(C)[C@H](O)/C=C\C(=O)Br, C7H13BrO2Si

Vibrational wavenumbers, cm⁻¹: 25, 30, 76, 115, 141, 145, 148, 165, 166, 180, 201, 211, 220, 247, 298, 321, 367, 374, 395, 534, 589, 647, 684, 687, 707, 712, 763, 771, 801, 825, 869, 871, 880, 975, 1013, 1043, 1078, 1146, 1235, 1279, 1287, 1290, 1297, 1354, 1426, 1455, 1460, 1462, 1468, 1468, 1479, 1633, 1806, 3029, 3030, 3031, 3054, 3107, 3109, 3112, 3122, 3125, 3127, 3150, 3226, 3821
Zero-point energy: 489.6 kJ/mol
Entropy at 298.15 K (vibrations below 60 cm^-1 counted as 60): 521.7 J/(mol K)
Rotational constants (GHz): 1.476, 0.279, 0.266

## C[Si](C)(C)[C@H](O)/C=C/C(=O)C(N)=O, C8H15NO3Si

Vibrational wavenumbers, cm⁻¹: 25, 31, 45, 65, 104, 130, 138, 150, 154, 161, 169, 198, 209, 227, 238, 267, 306, 314, 334, 353, 399, 468, 530, 601, 606, 645, 656, 682, 686, 707, 712, 762, 770, 813, 866, 869, 875, 900, 905, 940, 1025, 1083, 1114, 1118, 1156, 1285, 1288, 1291, 1297, 1304, 1319, 1369, 1410, 1455, 1461, 1462, 1467, 1471, 1478, 1597, 1660, 1728, 1775, 2969, 3028, 3031, 3032, 3109, 3112, 3113, 3115, 3123, 3124, 3149, 3222, 3601, 3747, 3798
Zero-point energy: 585.6 kJ/mol
Entropy at 298.15 K (vibrations below 60 cm^-1 counted as 60): 557.2 J/(mol K)
Rotational constants (GHz): 1.403, 0.301, 0.283

## C[Si](C)(C)[C@H](O)/C=C\C(=O)C(N)=O, C8H15NO3Si

Vibrational wavenumbers, cm⁻¹: 29, 33, 46, 87, 124, 142, 146, 149, 162, 168, 181, 201, 213, 222, 248, 288, 310, 321, 368, 372, 387, 500, 523, 544, 595, 652, 664, 680, 684, 706, 708, 752, 772, 803, 854, 862, 869, 871, 882, 1027, 1028, 1067, 1086, 1126, 1148, 1233, 1272, 1286, 1288, 1294, 1345, 1383, 1455, 1455, 1460, 1462, 1468, 1468, 1479, 1595, 1638, 1712, 1775, 3029, 3030, 3031, 3055, 3108, 3109, 3111, 3122, 3125, 3127, 3146, 3219, 3601, 3746, 3824
Zero-point energy: 586.5 kJ/mol
Entropy at 298.15 K (vibrations below 60 cm^-1 counted as 60): 548.5 J/(mol K)
Rotational constants (GHz): 1.296, 0.357, 0.335